Enthalpies of homolysis, computed (isolated molecules, 298.15 K, from a machine-learned potential, ±0.5 kcal/mol)

CCCC#CCSC:

bond	radicals formed	enthalpy of homolysis (kcal/mol)
C-S	[CH2]C#CCCC + C[S]	61.0
C-S	CCCC#CC[S] + [CH3] (methyl radical)	75.2
C-C	[CH2]C (ethyl radical) + [CH2]C#CCSC	78.0
C-H	CCCC#C[CH]SC + [H] (hydrogen atom)	84.0
C-H	CC[CH]C#CCSC + [H] (hydrogen atom)	89.2
C-C	[CH3] (methyl radical) + [CH2]CC#CCSC	91.0
C-H	[CH2]SCC#CCCC + [H] (hydrogen atom)	94.4
C-H	C[CH]CC#CCSC + [H] (hydrogen atom)	99.8
C-H	[CH2]CCC#CCSC + [H] (hydrogen atom)	102.0
C-C	[C]#CCCC + [CH2]SC	116.1
C-C	[CH2]CC + [C]#CCSC	125.2

CC(=O)c1cocc1N:

bond	radicals formed	enthalpy of homolysis (kcal/mol)
C-C	[CH3] (methyl radical) + Nc1cocc1[C]=O	86.1
N-H	CC(=O)c1cocc1[NH] + [H] (hydrogen atom)	89.9
C-H	[CH2]C(=O)c1cocc1N + [H] (hydrogen atom)	96.8
C-C	C[C]=O (acetyl radical) + Nc1[c]coc1	109.0
C-N	CC(=O)c1[c]coc1 + [NH2] (amino radical)	110.8
C-H	CC(=O)c1co[c]c1N + [H] (hydrogen atom)	117.3
C-H	CC(=O)c1[c]occ1N + [H] (hydrogen atom)	118.7

COCC(=O)OCSC:

bond	radicals formed	enthalpy of homolysis (kcal/mol)
C-S	[CH2]OC(=O)COC + C[S]	71.5
C-S	COCC(=O)OC[S] + [CH3] (methyl radical)	73.0
C-O	C[O] (methoxy radical) + [CH2]C(=O)OCSC	78.7
C-O	COCC([O])=O + [CH2]SC	81.3
C-O	[CH3] (methyl radical) + CSCOC(=O)C[O]	84.6
C-C	[CH2]OC + CSCO[C]=O	86.9
C-H	CO[CH]C(=O)OCSC + [H] (hydrogen atom)	87.1
C-H	COCC(=O)O[CH]SC + [H] (hydrogen atom)	94.1
C-H	[CH2]SCOC(=O)COC + [H] (hydrogen atom)	94.7
C-O	COC[C]=O + CSC[O]	95.5
C-H	[CH2]OCC(=O)OCSC + [H] (hydrogen atom)	96.9

Brc1ccsc1:

bond	radicals formed	enthalpy of homolysis (kcal/mol)
C-Br	[Br] (bromine atom) + [c]1ccsc1	83.4
C-H	Brc1[c]csc1 + [H] (hydrogen atom)	117.0
C-H	Brc1c[c]sc1 + [H] (hydrogen atom)	117.8
C-H	Brc1[c]scc1 + [H] (hydrogen atom)	119.5